## Enthalpies of isomers, computed (isolated molecules, 298.15 K)

### C6H11NS (±0.18 kcal/mol)

isomer: relative enthalpy (kcal/mol)
- C=CCN/C=C\SC: 0.0
- C=CCN/C=C/SC: 1.8

### C14H21F3N2 (±0.8 kcal/mol)

- CN(C)[C@@H]1[C@@H](C(F)(F)F)CC[C@]2(C#N)CCCC[C@@H]12: 0.0
- CC(C)(C)[C@@]1(C(F)(F)F)CCC[C@@H]2[C@@H]1CCN2C#N: 10.9

### C13H18N3O3PS (±0.3 kcal/mol)

- CC(C)C(=N\OP(C)C)/C(Cc1csc(O)c1)=N/OC#N: 0.0
- CC(C)C(=N/OP(C)C)/C(Cc1csc(O)c1)=N\OC#N: 0.7
- CC(C)C(=N\OP(C)C)/C(Cc1csc(O)c1)=N\OC#N: 1.6
- CC(C)C(=N/OP(C)C)/C(Cc1csc(O)c1)=N/OC#N: 1.6

### C5H6BrNO3 (±0.2 kcal/mol)

- O=C(/C=C\C[N+](=O)[O-])CBr: 0.0
- O=C(/C=C/C[N+](=O)[O-])CBr: 0.5

### C9H16BrN3O4S (±0.8 kcal/mol)

- CC(C)[C@@H](CO)n1nc(S(N)(=O)=O)c(Br)c1CO: 0.0
- CN[C@@H](O)ON(C#N)[C@H]1OC[C@@](Br)(CCO)CS1: 45.8

### C9H17NO2 (±0.2 kcal/mol)

- CO/C=C/OC[C@@H]1CC[C@@H](N)C1: 0.0
- CO/C=C\OC[C@@H]1CC[C@H](N)C1: 0.4
- CO/C=C\OC[C@@H]1CC[C@@H](N)C1: 0.4
- CO/C=C/OC[C@@H]1CC[C@H](N)C1: 0.8